Conformers, calculated (gas phase, atoms numbered as in the SMILES, hydrogens last, from a machine-learned potential, ±0.004 eV)

C=C(C)/C=C/C(=C)CN

conformer  shape                                                                       relative energy (eV)
1          C1-C2-C4-C5 180°; C4-C5-C6-C7 -177°; C5-C6-C8-N9 175°; C6-C8-N9-H21 -68°    0.000
2          C1-C2-C4-C5 -180°; C4-C5-C6-C7 -178°; C5-C6-C8-N9 -67°; C6-C8-N9-H21 -176°  0.014
3          C1-C2-C4-C5 180°; C4-C5-C6-C7 -31°; C5-C6-C8-N9 61°; C6-C8-N9-H21 -175°     0.084
4          C1-C2-C4-C5 180°; C4-C5-C6-C7 -36°; C5-C6-C8-N9 -63°; C6-C8-N9-H21 -55°     0.086
5          C1-C2-C4-C5 -180°; C4-C5-C6-C7 -35°; C5-C6-C8-N9 172°; C6-C8-N9-H21 -67°    0.105

C=C(C)/C=C\C(=C)CN

conformer  shape                                                                     relative energy (eV)
1          C1-C2-C4-C5 -173°; C4-C5-C6-C7 58°; C5-C6-C8-N9 67°; C6-C8-N9-H21 59°     0.000
2          C1-C2-C4-C5 59°; C4-C5-C6-C7 -169°; C5-C6-C8-N9 161°; C6-C8-N9-H21 -67°   0.022
3          C1-C2-C4-C5 -172°; C4-C5-C6-C7 57°; C5-C6-C8-N9 -60°; C6-C8-N9-H21 173°   0.032
4          C1-C2-C4-C5 -175°; C4-C5-C6-C7 69°; C5-C6-C8-N9 -180°; C6-C8-N9-H21 174°  0.032
5          C1-C2-C4-C5 175°; C4-C5-C6-C7 -66°; C5-C6-C8-N9 59°; C6-C8-N9-H21 52°     0.038

CC(C)/C=C/c1cccc(CC(=O)O)c1

conformer  shape                                                                                                relative energy (eV)
1          C1-C2-C4-C5 120°; C4-C5-C6-C7 -175°; C9-C10-C11-C12 96°; C10-C11-C12-O13 99°; C11-C12-O14-H30 177°   0.000
2          C1-C2-C4-C5 -120°; C4-C5-C6-C7 171°; C9-C10-C11-C12 108°; C10-C11-C12-O13 95°; C11-C12-O14-H30 176°  0.000
3          C1-C2-C4-C5 119°; C4-C5-C6-C7 -11°; C9-C10-C11-C12 98°; C10-C11-C12-O13 98°; C11-C12-O14-H30 177°    0.003
4          C1-C2-C4-C5 117°; C4-C5-C6-C7 161°; C9-C10-C11-C12 98°; C10-C11-C12-O13 96°; C11-C12-O14-H30 176°    0.004
5          C1-C2-C4-C5 -121°; C4-C5-C6-C7 -12°; C9-C10-C11-C12 -78°; C10-C11-C12-O13 96°; C11-C12-O14-H30 177°  0.005